Calculated proton affinities of COCC(C)(CNO)c1cc(S)cc(S(C)(=O)=O)c1 (gas phase, 298.15 K, ±0.03 eV)

ion formed,atom,proton affinity (eV)
COCC(C)(C[NH2+]O)c1cc(S)cc(S(C)(=O)=O)c1,N,9.779
COCC(C)(CNO)c1cc(S)cc(S(C)(=O)=[OH+])c1,O,8.898
COCC(C)(CNO)c1cc([SH2+])cc(S(C)(=O)=O)c1,S,8.161